Conformers, calculated (isolated molecules, atoms numbered as in the SMILES, hydrogens last, machine-learned potential, ±0.1 kcal/mol)

CC(=O)O[C@@H]1C[C@@H]1C(F)(F)F:

conformer: shape | relative energy (kcal/mol)
- 1: C1-C2-O4-C5 -177°; C2-O4-C5-C6 166°; C6-C7-C8-F9 99° | 0.00
- 2: C1-C2-O4-C5 179°; C2-O4-C5-C6 -90°; C6-C7-C8-F9 -23° | 0.43
- 3: C1-C2-O4-C5 3°; C2-O4-C5-C6 162°; C6-C7-C8-F9 -144° | 6.52
- 4: C1-C2-O4-C5 -4°; C2-O4-C5-C6 -83°; C6-C7-C8-F9 -23° | 7.40

CC(=O)O[C@@H]1C[C@H]1Cl:

- 1: C1-C2-O4-C5 -180°; C2-O4-C5-C6 163° | 0.00
- 2: C1-C2-O4-C5 179°; C2-O4-C5-C6 -93° | 0.01
- 3: C1-C2-O4-C5 -178°; C2-O4-C5-C6 39° | 2.17
- 4: C1-C2-O4-C5 3°; C2-O4-C5-C6 154° | 4.80
- 5: C1-C2-O4-C5 -5°; C2-O4-C5-C6 -85° | 5.67

CC(=O)O[C@@H]1C[C@H]1N:

- 1: C1-C2-O4-C5 -180°; C2-O4-C5-C6 152°; C6-C7-N8-H16 153° | 0.00
- 2: C1-C2-O4-C5 179°; C2-O4-C5-C6 -92°; C6-C7-N8-H16 -82° | 0.94
- 3: C1-C2-O4-C5 -179°; C2-O4-C5-C6 155°; C6-C7-N8-H16 20° | 1.94
- 4: C1-C2-O4-C5 178°; C2-O4-C5-C6 -93°; C6-C7-N8-H16 21° | 2.76
- 5: C1-C2-O4-C5 178°; C2-O4-C5-C6 -95°; C6-C7-N8-H16 48° | 3.04

CC(=O)O[C@@H]1C[C@@H]1Oc1ccccc1:

- 1: C1-C2-O4-C5 -170°; C2-O4-C5-C6 177°; C6-C7-O8-C9 -143°; C7-O8-C9-C10 -8° | 0.00
- 2: C1-C2-O4-C5 -176°; C2-O4-C5-C6 152°; C6-C7-O8-C9 81°; C7-O8-C9-C10 -1° | 1.36
- 3: C1-C2-O4-C5 179°; C2-O4-C5-C6 -90°; C6-C7-O8-C9 -152°; C7-O8-C9-C10 -176° | 1.69

CC(=O)O[C@@H]1C[C@@H]1S(C)(=O)=O:

- 1: C1-C2-O4-C5 -173°; C2-O4-C5-C6 143°; C6-C7-S8-C9 -168° | 0.00
- 2: C1-C2-O4-C5 176°; C2-O4-C5-C6 -82°; C6-C7-S8-C9 -135° | 1.49
- 3: C1-C2-O4-C5 -170°; C2-O4-C5-C6 166°; C6-C7-S8-C9 112° | 2.49
- 4: C1-C2-O4-C5 176°; C2-O4-C5-C6 -82°; C6-C7-S8-C9 94° | 3.32
- 5: C1-C2-O4-C5 -169°; C2-O4-C5-C6 167°; C6-C7-S8-C9 -4° | 3.65

CC(=O)O[C@@H]1C[C@H]1S(C)(=O)=O:

- 1: C1-C2-O4-C5 179°; C2-O4-C5-C6 154°; C6-C7-S8-C9 148° | 0.00
- 2: C1-C2-O4-C5 179°; C2-O4-C5-C6 -94°; C6-C7-S8-C9 148° | 2.56
- 3: C1-C2-O4-C5 -179°; C2-O4-C5-C6 -94°; C6-C7-S8-C9 -80° | 2.79